Conformers, computed (isolated molecules, atoms numbered as in the SMILES, hydrogens last, ±0.1 kcal/mol)

CN(C)CSSCc1ccc(F)cc1

conformer,shape,energy above the lowest (kcal/mol)
1,C1-N2-C4-S5 -67°; N2-C4-S5-S6 -176°; C4-S5-S6-C7 -92°; S5-S6-C7-C8 59°; S6-C7-C8-C9 77°,0.00
2,C1-N2-C4-S5 -65°; N2-C4-S5-S6 -92°; C4-S5-S6-C7 -90°; S5-S6-C7-C8 -180°; S6-C7-C8-C9 92°,0.88
3,C1-N2-C4-S5 71°; N2-C4-S5-S6 60°; C4-S5-S6-C7 89°; S5-S6-C7-C8 -61°; S6-C7-C8-C9 104°,1.00
4,C1-N2-C4-S5 74°; N2-C4-S5-S6 75°; C4-S5-S6-C7 -86°; S5-S6-C7-C8 -62°; S6-C7-C8-C9 109°,1.04
5,C1-N2-C4-S5 167°; N2-C4-S5-S6 -68°; C4-S5-S6-C7 85°; S5-S6-C7-C8 177°; S6-C7-C8-C9 89°,1.32

CN(C)CSSCc1cccs1

conformer,shape,energy above the lowest (kcal/mol)
1,C1-N2-C4-S5 -64°; N2-C4-S5-S6 -92°; C4-S5-S6-C7 -89°; S5-S6-C7-C8 64°; S6-C7-C8-C9 78°,0.00
2,C1-N2-C4-S5 -64°; N2-C4-S5-S6 -180°; C4-S5-S6-C7 92°; S5-S6-C7-C8 -59°; S6-C7-C8-C9 100°,0.59
3,C1-N2-C4-S5 -66°; N2-C4-S5-S6 -172°; C4-S5-S6-C7 -91°; S5-S6-C7-C8 61°; S6-C7-C8-C9 76°,1.20
4,C1-N2-C4-S5 -65°; N2-C4-S5-S6 -94°; C4-S5-S6-C7 -92°; S5-S6-C7-C8 -65°; S6-C7-C8-C9 97°,1.68
5,C1-N2-C4-S5 -64°; N2-C4-S5-S6 92°; C4-S5-S6-C7 91°; S5-S6-C7-C8 -179°; S6-C7-C8-C9 -91°,1.79

COC(=O)CSSCBr

conformer,shape,energy above the lowest (kcal/mol)
1,C1-O2-C3-O4 -1°; O2-C3-C5-S6 175°; C3-C5-S6-S7 -71°; C5-S6-S7-C8 97°; S6-S7-C8-Br9 74°,0.00
2,C1-O2-C3-O4 2°; O2-C3-C5-S6 165°; C3-C5-S6-S7 -83°; C5-S6-S7-C8 79°; S6-S7-C8-Br9 -103°,0.07
3,C1-O2-C3-O4 1°; O2-C3-C5-S6 -176°; C3-C5-S6-S7 -74°; C5-S6-S7-C8 96°; S6-S7-C8-Br9 178°,0.21
4,C1-O2-C3-O4 0°; O2-C3-C5-S6 -171°; C3-C5-S6-S7 62°; C5-S6-S7-C8 94°; S6-S7-C8-Br9 -77°,0.32
5,C1-O2-C3-O4 -1°; O2-C3-C5-S6 174°; C3-C5-S6-S7 -174°; C5-S6-S7-C8 -93°; S6-S7-C8-Br9 77°,0.59

COC(=O)CSSCC(C)=O

conformer,shape,energy above the lowest (kcal/mol)
1,C1-O2-C3-O4 4°; O2-C3-C5-S6 169°; C3-C5-S6-S7 -82°; C5-S6-S7-C8 84°; S6-S7-C8-C9 -90°,0.00
2,C1-O2-C3-O4 2°; O2-C3-C5-S6 78°; C3-C5-S6-S7 53°; C5-S6-S7-C8 84°; S6-S7-C8-C9 -73°,0.32
3,C1-O2-C3-O4 2°; O2-C3-C5-S6 107°; C3-C5-S6-S7 -49°; C5-S6-S7-C8 -84°; S6-S7-C8-C9 76°,1.18
4,C1-O2-C3-O4 -1°; O2-C3-C5-S6 165°; C3-C5-S6-S7 83°; C5-S6-S7-C8 -90°; S6-S7-C8-C9 -86°,1.66

COC(=O)CSSCCC(C)=O

conformer,shape,energy above the lowest (kcal/mol)
1,C1-O2-C3-O4 3°; O2-C3-C5-S6 74°; C3-C5-S6-S7 33°; C5-S6-S7-C8 84°; S6-S7-C8-C9 -100°,0.00
2,C1-O2-C3-O4 3°; O2-C3-C5-S6 69°; C3-C5-S6-S7 43°; C5-S6-S7-C8 74°; S6-S7-C8-C9 51°,0.22
3,C1-O2-C3-O4 0°; O2-C3-C5-S6 175°; C3-C5-S6-S7 80°; C5-S6-S7-C8 -89°; S6-S7-C8-C9 -58°,0.63
4,C1-O2-C3-O4 0°; O2-C3-C5-S6 174°; C3-C5-S6-S7 81°; C5-S6-S7-C8 -87°; S6-S7-C8-C9 -55°,0.87
5,C1-O2-C3-O4 2°; O2-C3-C5-S6 68°; C3-C5-S6-S7 55°; C5-S6-S7-C8 80°; S6-S7-C8-C9 64°,1.85

COC(=O)CSSCF

conformer,shape,energy above the lowest (kcal/mol)
1,C1-O2-C3-O4 -2°; O2-C3-C5-S6 -141°; C3-C5-S6-S7 76°; C5-S6-S7-C8 -81°; S6-S7-C8-F9 89°,0.00
2,C1-O2-C3-O4 0°; O2-C3-C5-S6 -175°; C3-C5-S6-S7 -76°; C5-S6-S7-C8 99°; S6-S7-C8-F9 80°,0.37
3,C1-O2-C3-O4 2°; O2-C3-C5-S6 53°; C3-C5-S6-S7 68°; C5-S6-S7-C8 -93°; S6-S7-C8-F9 81°,0.41
4,C1-O2-C3-O4 -1°; O2-C3-C5-S6 156°; C3-C5-S6-S7 -63°; C5-S6-S7-C8 -85°; S6-S7-C8-F9 74°,0.75
5,C1-O2-C3-O4 0°; O2-C3-C5-S6 176°; C3-C5-S6-S7 -178°; C5-S6-S7-C8 -85°; S6-S7-C8-F9 75°,0.84